Conformers (computed, gas phase, atoms numbered as in the SMILES, hydrogens last, machine-learned potential, ±0.1 kcal/mol)

C[C@@H]1CCC[C@@]2(S(=O)(=O)N[C@@H]3CCCN3)CCCC[C@@]2(NO)[C@@H]1C

conformer	shape	ΔE (kcal/mol)
1	C5-C6-S7-O8 69°; C6-S7-N10-C11 -120°; S7-N10-C11-C12 -102°; C19-C20-N21-O22 -44°; C20-N21-O22-H53 -113°; C5 on C6 equatorial; S7 on C6 axial; N21 on C20 equatorial; C23 on C20 axial; hydrogen bond N10-H···O22 2.11 Å; hydrogen bond O22-H···O9 2.01 Å	0.00
2	C5-C6-S7-O8 161°; C6-S7-N10-C11 118°; S7-N10-C11-C12 -169°; C19-C20-N21-O22 65°; C20-N21-O22-H53 -127°	0.10
3	C5-C6-S7-O8 -45°; C6-S7-N10-C11 -103°; S7-N10-C11-C12 -123°; C19-C20-N21-O22 60°; C20-N21-O22-H53 -119°; C5 on C6 equatorial; S7 on C6 axial; N21 on C20 equatorial; C23 on C20 axial	0.25
4	C5-C6-S7-O8 -160°; C6-S7-N10-C11 -120°; S7-N10-C11-C12 -117°; C19-C20-N21-O22 50°; C20-N21-O22-H53 130°; C5 on C6 equatorial; S7 on C6 axial; N21 on C20 equatorial; C23 on C20 axial; hydrogen bond N21-H···O8 2.24 Å	1.16
5	C5-C6-S7-O8 -173°; C6-S7-N10-C11 131°; S7-N10-C11-C12 -164°; C19-C20-N21-O22 -49°; C20-N21-O22-H53 111°; C5 on C6 equatorial; S7 on C6 axial; N21 on C20 equatorial; C23 on C20 axial; hydrogen bond N10-H···O22 1.95 Å	2.35

C[C@@H]1CCC[C@@]2(S(=O)(=O)N[C@H]3CCCN3)CCCC[C@]2(NO)[C@@H]1C

conformer	shape	ΔE (kcal/mol)
1	C5-C6-S7-O8 -47°; C6-S7-N10-C11 -114°; S7-N10-C11-C12 169°; C19-C20-N21-O22 -60°; C20-N21-O22-H53 119°; C5 on C6 equatorial; S7 on C6 axial; N21 on C20 axial; C23 on C20 equatorial	0.00
2	C5-C6-S7-O8 -173°; C6-S7-N10-C11 -139°; S7-N10-C11-C12 92°; C19-C20-N21-O22 -60°; C20-N21-O22-H53 120°; C5 on C6 equatorial; S7 on C6 axial; N21 on C20 axial; C23 on C20 equatorial	0.96
3	C5-C6-S7-O8 175°; C6-S7-N10-C11 111°; S7-N10-C11-C12 71°; C19-C20-N21-O22 -59°; C20-N21-O22-H53 119°; C5 on C6 equatorial; S7 on C6 axial; N21 on C20 axial; C23 on C20 equatorial	1.08
4	C5-C6-S7-O8 173°; C6-S7-N10-C11 110°; S7-N10-C11-C12 82°; C19-C20-N21-O22 -50°; C20-N21-O22-H53 -122°; C5 on C6 equatorial; S7 on C6 axial; N21 on C20 axial; C23 on C20 equatorial	1.80
5	C5-C6-S7-O8 -174°; C6-S7-N10-C11 -135°; S7-N10-C11-C12 -49°; C19-C20-N21-O22 -61°; C20-N21-O22-H53 120°; C5 on C6 equatorial; S7 on C6 axial; N21 on C20 axial; C23 on C20 equatorial; hydrogen bond N15-H···O9 2.23 Å	4.80

C[C@@H]1CCC[C@@]2(S(C)(=O)=O)C[C@@H](O[C@]3(C=O)CCCO3)N[C@@H]2N1

conformer	shape	ΔE (kcal/mol)
1	C5-C6-S7-C8 171°; C11-C12-O13-C14 -130°; C12-O13-C14-C15 -59°; O13-C14-C15-O16 -12°; hydrogen bond N21-H···O16 2.30 Å; hydrogen bond N23-H···O10 2.09 Å	0.00
2	C5-C6-S7-C8 171°; C11-C12-O13-C14 -160°; C12-O13-C14-C15 -161°; O13-C14-C15-O16 -127°; hydrogen bond N21-H···O20 2.26 Å; hydrogen bond N23-H···O10 2.09 Å	0.64
3	C5-C6-S7-C8 -167°; C11-C12-O13-C14 -129°; C12-O13-C14-C15 -63°; O13-C14-C15-O16 -10°; hydrogen bond N21-H···O16 2.27 Å	2.25
4	C5-C6-S7-C8 179°; C11-C12-O13-C14 -179°; C12-O13-C14-C15 -76°; O13-C14-C15-O16 142°; hydrogen bond N23-H···O10 2.20 Å	2.87
5	C5-C6-S7-C8 -60°; C11-C12-O13-C14 -150°; C12-O13-C14-C15 74°; O13-C14-C15-O16 -13°; hydrogen bond N21-H···O9 2.10 Å	3.82

C[C@@H]1CCC[C@@]2(S(C)(=O)=O)C[C@H](O[C@@]3(C=O)CCCO3)N[C@@H]2N1

conformer	shape	ΔE (kcal/mol)
1	C5-C6-S7-C8 175°; C11-C12-O13-C14 120°; C12-O13-C14-C15 60°; O13-C14-C15-O16 6°; hydrogen bond N23-H···O9 2.11 Å	0.00
2	C5-C6-S7-C8 173°; C11-C12-O13-C14 120°; C12-O13-C14-C15 168°; O13-C14-C15-O16 127°; hydrogen bond N23-H···O9 2.10 Å	2.42
3	C5-C6-S7-C8 -149°; C11-C12-O13-C14 92°; C12-O13-C14-C15 68°; O13-C14-C15-O16 7°	2.58
4	C5-C6-S7-C8 175°; C11-C12-O13-C14 95°; C12-O13-C14-C15 78°; O13-C14-C15-O16 124°; hydrogen bond N23-H···O9 2.11 Å	2.67
5	C5-C6-S7-C8 178°; C11-C12-O13-C14 97°; C12-O13-C14-C15 -64°; O13-C14-C15-O16 103°; hydrogen bond N23-H···O9 2.21 Å	3.68